# Computed bond dissociation enthalpies (gas phase, 298.15 K, ±2 kJ/mol)

## N#CCC=CC(N)=O

bond	radicals formed	bond dissociation enthalpy (kJ/mol)
C-C	[C]#N + [CH2]C=CC(N)=O	435.5
C-C	[CH2]C#N + [CH]=CC(N)=O	395.8
C-C	[CH]=CCC#N + N[C]=O	422.3
C-N	N#CCC=C[C]=O + [NH2]	417.1
C-H	N#C[CH]C=CC(N)=O + [H]	338.0
C-H	N#CC[C]=CC(N)=O + [H]	464.9
C-H	N#CCC=[C]C(N)=O + [H]	466.3
N-H	N#CCC=CC([NH])=O + [H]	472.1

## C#Cc1coc(SC)n1

bond	radicals formed	bond dissociation enthalpy (kJ/mol)
C-C	[C]#C + CSc1n[c]co1	606.5
C-S	C#Cc1co[c]n1 + C[S]	395.5
C-S	C#Cc1coc([S])n1 + [CH3]	290.2
C-H	[C]#Cc1coc(SC)n1 + [H]	542.2
C-H	C#Cc1[c]oc(SC)n1 + [H]	511.7
C-H	C#Cc1coc(S[CH2])n1 + [H]	402.9

## O=Cc1cccc2ccc(Br)cc12

bond	radicals formed	bond dissociation enthalpy (kJ/mol)
C-C	[CH]=O + Brc1ccc2ccc[c]c2c1	411.5
C-Br	O=Cc1cccc2cc[c]cc12 + [Br]	342.4
C-H	O=[C]c1cccc2ccc(Br)cc12 + [H]	378.2
C-H	O=Cc1[c]ccc2ccc(Br)cc12 + [H]	474.3
C-H	O=Cc1c[c]cc2ccc(Br)cc12 + [H]	474.8
C-H	O=Cc1cc[c]c2ccc(Br)cc12 + [H]	473.6
C-H	O=Cc1cccc2[c]cc(Br)cc12 + [H]	473.8
C-H	O=Cc1cccc2c[c]c(Br)cc12 + [H]	477.6
C-H	O=Cc1cccc2ccc(Br)[c]c12 + [H]	475.5